# Enthalpies of homolysis (computed, gas phase, 298.15 K, from a machine-learned potential, ±1.9 kJ/mol)

## Cc1coc(C(=O)O)n1

bond: radicals formed; enthalpy of homolysis (kJ/mol)
C-H: [CH2]c1coc(C(=O)O)n1 + [H] (hydrogen atom); 385
C-C: Cc1co[c]n1 + O=[C]O; 454
C-O: Cc1coc([C]=O)n1 + [OH] (hydroxyl radical); 461
O-H: Cc1coc(C([O])=O)n1 + [H] (hydrogen atom); 468
C-C: [CH3] (methyl radical) + O=C(O)c1n[c]co1; 473
C-H: Cc1[c]oc(C(=O)O)n1 + [H] (hydrogen atom); 510

## Cc1coc(C(C)C)n1

C-C: C[CH]c1nc(C)co1 + [CH3] (methyl radical); 318
C-H: C[C](C)c1nc(C)co1 + [H] (hydrogen atom); 352
C-H: [CH2]c1coc(C(C)C)n1 + [H] (hydrogen atom); 380
C-H: [CH2]C(C)c1nc(C)co1 + [H] (hydrogen atom); 429
C-C: Cc1co[c]n1 + C[CH]C (isopropyl radical); 462
C-C: [CH3] (methyl radical) + CC(C)c1n[c]co1; 465
C-H: Cc1[c]oc(C(C)C)n1 + [H] (hydrogen atom); 506

## Cc1coc(C)n1

C-H: [CH2]c1nc(C)co1 + [H] (hydrogen atom); 377
C-H: [CH2]c1coc(C)n1 + [H] (hydrogen atom); 380
C-C: [CH3] (methyl radical) + Cc1n[c]co1; 466
C-C: Cc1co[c]n1 + [CH3] (methyl radical); 474
C-H: Cc1[c]oc(C)n1 + [H] (hydrogen atom); 507

## Cc1coc(C=O)n1

C-H: [CH2]c1coc(C=O)n1 + [H] (hydrogen atom); 385
C-H: Cc1coc([C]=O)n1 + [H] (hydrogen atom); 390
C-C: Cc1co[c]n1 + [CH]=O (formyl radical); 428
C-C: [CH3] (methyl radical) + O=Cc1n[c]co1; 470
C-H: Cc1[c]oc(C=O)n1 + [H] (hydrogen atom); 507

## Cc1coc(CN)n1

C-N: [CH2]c1nc(C)co1 + [NH2] (amino radical); 307
C-H: Cc1coc([CH]N)n1 + [H] (hydrogen atom); 331
C-H: [CH2]c1coc(CN)n1 + [H] (hydrogen atom); 380
N-H: Cc1coc(C[NH])n1 + [H] (hydrogen atom); 422
C-C: Cc1co[c]n1 + [CH2]N; 438
C-C: [CH3] (methyl radical) + NCc1n[c]co1; 467
C-H: Cc1[c]oc(CN)n1 + [H] (hydrogen atom); 506

## Cc1coc(Cl)n1

C-H: [CH2]c1coc(Cl)n1 + [H] (hydrogen atom); 382
C-Cl: Cc1co[c]n1 + [Cl] (chlorine atom); 416
C-C: [CH3] (methyl radical) + Clc1n[c]co1; 470
C-H: Cc1[c]oc(Cl)n1 + [H] (hydrogen atom); 509

## Cc1coc(N(C)C)n1

C-N: C[N]c1nc(C)co1 + [CH3] (methyl radical); 290
C-H: [CH2]c1coc(N(C)C)n1 + [H] (hydrogen atom); 376
C-H: [CH2]N(C)c1nc(C)co1 + [H] (hydrogen atom); 386
C-N: Cc1co[c]n1 + C[N]C; 450
C-C: [CH3] (methyl radical) + CN(C)c1n[c]co1; 465
C-H: Cc1[c]oc(N(C)C)n1 + [H] (hydrogen atom); 508

## Cc1coc(O)n1

O-H: Cc1coc([O])n1 + [H] (hydrogen atom); 321
C-H: [CH2]c1coc(O)n1 + [H] (hydrogen atom); 378
C-C: [CH3] (methyl radical) + Oc1n[c]co1; 469
C-O: Cc1co[c]n1 + [OH] (hydroxyl radical); 509
C-H: Cc1[c]oc(O)n1 + [H] (hydrogen atom); 511